## Enthalpies of isomers (calculated, gas phase, 298.15 K, machine-learned potential, ±1.5 kJ/mol)

### C5H10O3S

isomer	relative enthalpy (kJ/mol)
CSCOCOCC=O	0.0
SCOCOC[C@H]1CO1	76.2

### C4H9ClO

isomer	relative enthalpy (kJ/mol)
CO[C@H](C)CCl	0.0
COCCCCl	5.9